Computed bonds broken and formed (gas phase, 298.15 K, bond dissociation enthalpies in kcal/mol, ±0.5 kcal/mol):

O=C(CS)CBr + hydrogen sulfide (S) → O=C(CS)CS + hydrogen bromide (Br)
Broken: C-Br in O=C(CS)CBr 62.7, S-H in hydrogen sulfide (S) 90.9
Formed: C-S in O=C(CS)CS 68.6, Br-H in hydrogen bromide (Br) 87.2
ΔH = 153.6 - 155.8 = -2.2 kcal/mol

O=C(CS)CC(F)(F)F + hydrogen peroxide (OO) → O=C(O)CC(F)(F)F + OCS
Broken: C-C in O=C(CS)CC(F)(F)F 77.6, O-O in hydrogen peroxide (OO) 50.1
Formed: C-O in O=C(O)CC(F)(F)F 109.1, C-O in OCS 89.1
ΔH = 127.7 - 198.2 = -70.5 kcal/mol

O=C(CS)CCc1ccccc1 + hydrogen peroxide (OO) → O=C(CS)CCO + phenol (Oc1ccccc1)
Broken: C-C in O=C(CS)CCc1ccccc1 103.9, O-O in hydrogen peroxide (OO) 50.1
Formed: C-O in O=C(CS)CCO 96.2, C-O in phenol (Oc1ccccc1) 111.3
ΔH = 154.0 - 207.5 = -53.5 kcal/mol

O=C(CS)CCl + hydrogen sulfide (S) → O=C(CS)C(S)Cl + hydrogen ([H][H])
Broken: C-H in O=C(CS)CCl 90.3, S-H in hydrogen sulfide (S) 90.9
Formed: C-S in O=C(CS)C(S)Cl 63.8, H-H in hydrogen ([H][H]) 104.1
ΔH = 181.2 - 167.9 = 13.3 kcal/mol

O=C(CS)C[N+](=O)[O-] + hydrogen chloride (Cl) → O=C(C[N+](=O)[O-])C(S)Cl + hydrogen ([H][H])
Broken: C-H in O=C(CS)C[N+](=O)[O-] 85.6, Cl-H in hydrogen chloride (Cl) 103.0
Formed: C-Cl in O=C(C[N+](=O)[O-])C(S)Cl 65.0, H-H in hydrogen ([H][H]) 104.1
ΔH = 188.6 - 169.1 = 19.5 kcal/mol

O=C(C[SiH3])Cc1ccc(F)cc1 + hydrogen fluoride (F) → O=C(CF)C[SiH3] + fluorobenzene (Fc1ccccc1)
Broken: C-C in O=C(C[SiH3])Cc1ccc(F)cc1 98.3, F-H in hydrogen fluoride (F) 136.3
Formed: C-F in O=C(CF)C[SiH3] 104.7, C-H in fluorobenzene (Fc1ccccc1) 113.7
ΔH = 234.6 - 218.4 = 16.2 kcal/mol

O=C(Cc1ccccc1)Cc1ccccc1 + ammonia (N) → aniline (Nc1ccccc1) + (2-oxopropyl)benzene (CC(=O)Cc1ccccc1)
Broken: C-C in O=C(Cc1ccccc1)Cc1ccccc1 97.9, N-H in ammonia (N) 107.2
Formed: C-N in aniline (Nc1ccccc1) 103.9, C-H in (2-oxopropyl)benzene (CC(=O)Cc1ccccc1) 96.2
ΔH = 205.1 - 200.1 = 5.0 kcal/mol